Enthalpies of isomers of C3H6O5S, computed (gas phase, 298.15 K, ±0.19 kcal/mol):

isomer: enthalpy above the lowest of these (kcal/mol)
O=S(=O)(O)O/C=C\CO: 0.0
O=S(=O)(O)O/C=C/CO: 3.7